Computed reaction thermochemistry (isolated molecules, 298.15 K, ±0.02 eV):

{"reaction": "COC(C)=S + C (methane) = CC (ethane) + COC=S", "reaction_enthalpy_ev": 0.384, "gibbs_energy_of_reaction_ev": 0.367}
{"reaction": "COC(C)=S + ClCl (chlorine) = CC(=S)OCCl + Cl (hydrogen chloride)", "reaction_enthalpy_ev": -1.188, "gibbs_energy_of_reaction_ev": -1.164}
{"reaction": "CCSCC(=O)OC + ClCl (chlorine) = COC(=O)CSC(C)Cl + Cl (hydrogen chloride)", "reaction_enthalpy_ev": -1.302, "gibbs_energy_of_reaction_ev": -1.264}
{"reaction": "CCSCC(=O)OC + C (methane) = CC (ethane) + COC(=O)CSC", "reaction_enthalpy_ev": 0.147, "gibbs_energy_of_reaction_ev": 0.099}